**Geometry and vibrations, computed (gas phase, Å, at the energy minimum)**

**CO[C@]1(Cl)[C@@H](C)CCC[C@H]1C(=O)O, C9H15ClO3**

Vibrational wavenumbers, cm⁻¹: 70, 80, 126, 132, 162, 187, 206, 220, 258, 295, 299, 325, 333, 364, 397, 428, 494, 501, 530, 537, 571, 665, 738, 764, 845, 853, 865, 905, 933, 958, 988, 1013, 1044, 1086, 1113, 1118, 1146, 1159, 1176, 1189, 1198, 1225, 1226, 1257, 1287, 1330, 1334, 1340, 1373, 1385, 1395, 1402, 1414, 1430, 1482, 1490, 1494, 1501, 1505, 1507, 1512, 1535, 1838, 3009, 3016, 3021, 3038, 3045, 3060, 3067, 3083, 3090, 3118, 3120, 3133, 3145, 3172, 3607
Zero-point energy: 6.463 eV
Entropy at 298.15 K (vibrations below 60 cm^-1 counted as 60): 467.6 J/(mol K)
Rotational constants (GHz): 0.900, 0.726, 0.514

28
CO[C@]1(Cl)[C@@H](C)CCC[C@H]1C(=O)O
C 2.802 0.414 0.682
O 1.610 0.842 0.017
C 0.386 0.163 0.245
Cl 0.352 -0.568 1.898
C 0.169 -0.918 -0.822
C 1.238 -2.001 -0.849
C -1.230 -1.523 -0.732
C -2.306 -0.454 -0.840
C -2.121 0.611 0.229
C -0.727 1.224 0.177
C -0.597 2.321 1.238
O -1.510 2.667 1.932
O 0.599 2.927 1.309
H 2.920 -0.664 0.656
H 2.799 0.750 1.717
H 3.614 0.887 0.140
H 0.230 -0.357 -1.761
H 2.219 -1.600 -1.093
H 0.983 -2.732 -1.616
H 1.294 -2.524 0.106
H -1.330 -2.065 0.211
H -1.337 -2.256 -1.534
H -2.256 0.007 -1.832
H -3.297 -0.900 -0.750
H -2.277 0.185 1.220
H -2.851 1.411 0.120
H -0.580 1.713 -0.794
H 1.204 2.437 0.726

**CO[C@]1(Cl)C[C@H](NCc2nocc2C(F)F)C[C@@H]1CCO, C13H19ClF2N2O3**

Vibrational wavenumbers, cm⁻¹: 19, 26, 32, 54, 67, 82, 90, 119, 129, 160, 162, 175, 193, 205, 226, 231, 256, 275, 289, 306, 320, 365, 386, 395, 404, 451, 466, 495, 508, 539, 577, 589, 608, 615, 685, 721, 726, 782, 823, 843, 857, 879, 885, 907, 927, 939, 943, 980, 989, 1018, 1047, 1072, 1084, 1091, 1098, 1102, 1119, 1139, 1154, 1160, 1173, 1184, 1187, 1216, 1218, 1225, 1239, 1251, 1270, 1285, 1292, 1302, 1313, 1333, 1347, 1359, 1368, 1370, 1377, 1403, 1410, 1417, 1460, 1468, 1471, 1477, 1483, 1493, 1499, 1506, 1512, 1517, 1538, 1548, 1670, 3009, 3027, 3034, 3040, 3057, 3065, 3069, 3071, 3086, 3088, 3094, 3108, 3118, 3130, 3133, 3158, 3282, 3517, 3847
Zero-point energy: 8.859 eV
Entropy at 298.15 K (vibrations below 60 cm^-1 counted as 60): 627.6 J/(mol K)
Rotational constants (GHz): 0.429, 0.154, 0.146

40
CO[C@]1(Cl)C[C@H](NCc2nocc2C(F)F)C[C@@H]1CCO
C -1.174 -3.822 0.871
O -0.486 -2.928 1.734
C -0.693 -1.591 1.490
Cl -2.439 -1.153 1.916
C -0.465 -1.094 0.070
C -0.294 0.418 0.219
N 0.565 0.934 -0.841
C 0.613 2.392 -0.865
C -0.643 2.921 -1.475
N -1.368 3.825 -0.871
O -2.448 4.080 -1.718
C -2.331 3.309 -2.805
C -1.218 2.546 -2.725
C -0.702 1.555 -3.699
F -1.502 1.535 -4.799
F 0.545 1.915 -4.116
C 0.221 0.640 1.669
C 0.207 -0.727 2.381
C 1.590 -1.343 2.641
C 2.444 -1.793 1.474
O 2.779 -0.681 0.637
H -2.249 -3.646 0.916
H -0.829 -3.719 -0.159
H -0.951 -4.821 1.230
H -1.265 -1.362 -0.615
H 0.470 -1.526 -0.295
H -1.267 0.897 0.109
H 1.498 0.576 -0.673
H 0.743 2.853 0.120
H 1.453 2.692 -1.491
H -3.104 3.401 -3.547
H -0.631 0.548 -3.298
H 1.230 1.050 1.651
H -0.417 1.348 2.195
H -0.265 -0.640 3.358
H 1.455 -2.221 3.274
H 2.161 -0.614 3.221
H 1.926 -2.560 0.895
H 3.358 -2.237 1.875
H 3.483 -0.959 0.049

**CO[C@]1(Cl)CC[C@H](S(C)(=O)=O)C1, C7H13ClO3S**

Vibrational wavenumbers, cm⁻¹: 31, 58, 110, 119, 162, 192, 198, 215, 225, 273, 313, 324, 344, 361, 398, 493, 519, 522, 561, 600, 633, 713, 783, 828, 895, 934, 963, 969, 986, 1009, 1037, 1041, 1100, 1168, 1175, 1178, 1185, 1208, 1231, 1247, 1268, 1292, 1313, 1328, 1347, 1352, 1372, 1378, 1462, 1464, 1478, 1479, 1491, 1503, 1509, 1516, 3038, 3053, 3061, 3062, 3089, 3104, 3112, 3133, 3142, 3145, 3164, 3168, 3175
Zero-point energy: 5.536 eV
Entropy at 298.15 K (vibrations below 60 cm^-1 counted as 60): 471.0 J/(mol K)
Rotational constants (GHz): 1.501, 0.413, 0.396

25
CO[C@]1(Cl)CC[C@H](S(C)(=O)=O)C1
C 2.568 -1.553 2.032
O 1.581 -1.657 1.016
C 1.259 -0.485 0.385
Cl 2.678 0.089 -0.646
C 0.828 0.689 1.256
C 0.112 1.627 0.285
C -0.434 0.709 -0.843
S -2.211 0.800 -0.843
C -2.694 -0.294 -2.142
O -2.582 2.133 -1.223
O -2.689 0.257 0.399
C 0.078 -0.704 -0.545
H 2.215 -0.939 2.861
H 2.747 -2.564 2.382
H 3.490 -1.135 1.629
H 0.124 0.292 1.990
H 1.655 1.166 1.774
H -0.682 2.188 0.773
H 0.806 2.343 -0.147
H -0.122 1.065 -1.823
H -3.779 -0.239 -2.185
H -2.262 0.052 -3.078
H -2.377 -1.305 -1.904
H -0.662 -1.265 0.028
H 0.354 -1.268 -1.431

**CO[C@]1(Cl)CC[C@H]2[C@H]1O[C@@H](SC)[C@]2(CO)S(N)(=O)=O, C10H18ClNO5S2**

Vibrational wavenumbers, cm⁻¹: 30, 57, 62, 72, 78, 98, 121, 137, 155, 163, 171, 183, 197, 215, 222, 224, 246, 258, 293, 313, 320, 346, 360, 391, 407, 431, 458, 468, 493, 504, 534, 567, 602, 610, 629, 654, 695, 742, 783, 793, 820, 884, 916, 955, 958, 975, 981, 983, 990, 1019, 1050, 1056, 1065, 1078, 1104, 1132, 1153, 1174, 1178, 1187, 1202, 1210, 1220, 1239, 1251, 1268, 1278, 1292, 1310, 1328, 1340, 1356, 1372, 1387, 1392, 1400, 1430, 1460, 1475, 1482, 1486, 1493, 1501, 1510, 1516, 1518, 1592, 2967, 3037, 3040, 3049, 3062, 3088, 3094, 3098, 3098, 3112, 3136, 3141, 3152, 3156, 3163, 3548, 3665, 3773
Zero-point energy: 8.023 eV
Entropy at 298.15 K (vibrations below 60 cm^-1 counted as 60): 617.3 J/(mol K)
Rotational constants (GHz): 0.400, 0.250, 0.208

37
CO[C@]1(Cl)CC[C@H]2[C@H]1O[C@@H](SC)[C@]2(CO)S(N)(=O)=O
C -3.579 0.072 -1.392
O -3.348 0.777 -0.176
C -2.314 0.287 0.585
Cl -2.732 -1.370 1.228
C -2.032 1.259 1.762
C -0.492 1.487 1.828
C 0.017 0.279 1.055
C -0.955 0.223 -0.096
O -0.534 -0.878 -0.863
C 0.877 -0.697 -0.971
S 1.314 0.157 -2.510
C 0.785 -1.152 -3.627
C 1.345 0.096 0.315
C 2.090 1.414 0.022
O 2.312 2.202 1.167
S 2.495 -0.944 1.222
N 1.645 -2.295 1.573
O 2.784 -0.262 2.453
O 3.542 -1.324 0.328
H -2.684 0.066 -2.014
H -3.883 -0.954 -1.187
H -4.378 0.602 -1.898
H -2.575 2.182 1.570
H -2.412 0.828 2.683
H -0.126 1.537 2.850
H -0.213 2.413 1.332
H -0.176 -0.621 1.642
H -0.885 1.145 -0.693
H 1.317 -1.691 -1.022
H 1.394 -2.043 -3.485
H 0.925 -0.782 -4.639
H -0.264 -1.382 -3.465
H 1.466 2.010 -0.643
H 3.021 1.190 -0.505
H 2.770 1.662 1.820
H 2.085 -3.122 1.201
H 1.400 -2.368 2.549

**CO[C@]1(Cl)CC[C@H]2[C@@H]1O[C@@H](SC)[C@]2(CO)S(N)(=O)=O, C10H18ClNO5S2**

Vibrational wavenumbers, cm⁻¹: 35, 45, 73, 85, 100, 112, 123, 128, 160, 168, 172, 191, 200, 221, 229, 239, 265, 291, 301, 319, 328, 340, 348, 393, 401, 409, 452, 489, 501, 526, 534, 585, 606, 617, 675, 696, 738, 759, 770, 810, 845, 854, 904, 911, 926, 954, 984, 988, 1006, 1030, 1040, 1052, 1077, 1097, 1114, 1117, 1136, 1176, 1179, 1183, 1192, 1205, 1218, 1252, 1264, 1272, 1289, 1293, 1318, 1336, 1351, 1355, 1360, 1374, 1384, 1394, 1405, 1433, 1474, 1478, 1486, 1493, 1503, 1506, 1508, 1516, 1565, 3033, 3050, 3058, 3067, 3084, 3090, 3105, 3107, 3132, 3134, 3136, 3145, 3147, 3159, 3161, 3515, 3637, 3762
Zero-point energy: 8.044 eV
Entropy at 298.15 K (vibrations below 60 cm^-1 counted as 60): 607.4 J/(mol K)
Rotational constants (GHz): 0.444, 0.246, 0.198

37
CO[C@]1(Cl)CC[C@H]2[C@@H]1O[C@@H](SC)[C@]2(CO)S(N)(=O)=O
C -3.628 2.314 -0.481
O -2.212 2.225 -0.546
C -1.729 1.100 -1.150
Cl -2.021 1.181 -2.968
C -2.238 -0.249 -0.666
C -1.200 -1.237 -1.203
C 0.141 -0.453 -1.300
C -0.212 1.011 -0.997
O 0.130 1.236 0.371
C 0.894 0.185 0.905
S 0.006 -0.676 2.250
C -0.142 0.743 3.350
C 1.223 -0.781 -0.245
C 1.322 -2.266 0.123
O 2.375 -2.549 1.026
S 2.802 -0.299 -1.004
N 3.843 -0.280 0.262
O 3.123 -1.332 -1.938
O 2.715 1.060 -1.439
H -4.063 2.261 -1.479
H -4.043 1.524 0.145
H -3.848 3.279 -0.038
H -3.247 -0.471 -1.005
H -2.220 -0.224 0.425
H -1.147 -2.126 -0.582
H -1.481 -1.557 -2.203
H 0.556 -0.562 -2.300
H 0.306 1.739 -1.614
H 1.790 0.610 1.355
H -0.678 0.406 4.233
H 0.841 1.107 3.639
H -0.704 1.530 2.854
H 0.372 -2.595 0.542
H 1.520 -2.835 -0.782
H 2.097 -2.221 1.888
H 4.189 -1.205 0.481
H 4.566 0.407 0.092

**CO[C@]1(Cl)CC[C@@H]2[C@H]1O[C@H](SC)[C@@]2(CO)S(N)(=O)=O, C10H18ClNO5S2**

Vibrational wavenumbers, cm⁻¹: 51, 56, 81, 92, 104, 116, 130, 145, 160, 171, 180, 190, 203, 205, 224, 243, 263, 267, 287, 316, 326, 359, 364, 373, 408, 422, 462, 484, 503, 523, 540, 569, 592, 606, 655, 684, 739, 744, 770, 813, 836, 898, 911, 915, 952, 978, 983, 986, 994, 1023, 1034, 1049, 1076, 1086, 1108, 1119, 1136, 1164, 1172, 1175, 1184, 1194, 1204, 1236, 1254, 1261, 1282, 1297, 1314, 1337, 1348, 1354, 1364, 1378, 1380, 1389, 1398, 1462, 1472, 1476, 1487, 1493, 1504, 1506, 1512, 1518, 1588, 3034, 3035, 3039, 3047, 3068, 3085, 3090, 3108, 3112, 3123, 3130, 3140, 3146, 3158, 3159, 3538, 3655, 3772
Zero-point energy: 8.037 eV
Entropy at 298.15 K (vibrations below 60 cm^-1 counted as 60): 604.6 J/(mol K)
Rotational constants (GHz): 0.449, 0.242, 0.209

37
CO[C@]1(Cl)CC[C@@H]2[C@H]1O[C@H](SC)[C@@]2(CO)S(N)(=O)=O
C 1.295 -3.111 2.847
O 1.497 -2.262 1.727
C 0.528 -1.293 1.537
Cl 0.602 -0.075 2.878
C -0.910 -1.812 1.434
C -1.593 -0.802 0.521
C -0.542 -0.595 -0.579
C 0.807 -0.634 0.156
O 1.317 0.690 0.169
C 0.406 1.608 -0.409
S -0.489 2.617 0.812
C 0.966 3.319 1.603
C -0.551 0.767 -1.279
C -1.961 1.349 -1.499
O -2.863 0.404 -2.025
S 0.167 0.647 -2.939
N 1.522 -0.253 -2.761
O 0.515 1.970 -3.350
O -0.725 -0.151 -3.735
H 2.148 -3.781 2.873
H 0.380 -3.695 2.741
H 1.254 -2.532 3.768
H -0.868 -2.789 0.944
H -1.389 -1.925 2.403
H -2.545 -1.142 0.124
H -1.756 0.125 1.073
H -0.617 -1.407 -1.303
H 1.549 -1.259 -0.334
H 0.997 2.306 -1.000
H 1.568 2.525 2.036
H 1.549 3.895 0.888
H 0.608 3.979 2.389
H -2.361 1.646 -0.532
H -1.896 2.246 -2.120
H -2.522 0.120 -2.880
H 2.363 0.304 -2.732
H 1.551 -1.000 -3.440